Calculated reaction enthalpies from bond strengths (isolated molecules, 298.15 K, bond dissociation enthalpies in kJ/mol, ±2 kJ/mol)

N#CCC(=O)C(=O)O + N → NC(=O)O + N#CCC=O; broken C-C in N#CCC(=O)C(=O)O 338.0, N-H in N 448.6; formed C-N in NC(=O)O 435.2, C-H in N#CCC=O 379.7; ΔH 786.6 - 814.9 = -28.3 kJ/mol

Nc1ccc(CC(=O)C(=O)O)cc1 + Br → NBr + O=C(O)C(=O)Cc1ccccc1; broken N-C in Nc1ccc(CC(=O)C(=O)O)cc1 438.5, Br-H in Br 364.7; formed N-Br in NBr 217.8, C-H in O=C(O)C(=O)Cc1ccccc1 472.9; ΔH 803.2 - 690.7 = 112.5 kJ/mol

O=C(O)C(=O)CC1CC1 + Cl → O=C(Cl)CC1CC1 + O=CO; broken C-C in O=C(O)C(=O)CC1CC1 339.2, Cl-H in Cl 431.1; formed C-Cl in O=C(Cl)CC1CC1 354.5, C-H in O=CO 411.6; ΔH 770.3 - 766.1 = 4.2 kJ/mol

O=C(O)C(=O)Cc1ccc(C(F)(F)F)cc1 + BrBr → FC(F)(F)c1ccc(Br)cc1 + O=C(O)C(=O)CBr; broken C-C in O=C(O)C(=O)Cc1ccc(C(F)(F)F)cc1 398.3, Br-Br in BrBr 192.5; formed C-Br in FC(F)(F)c1ccc(Br)cc1 342.3, C-Br in O=C(O)C(=O)CBr 246.0; ΔH 590.8 - 588.3 = 2.5 kJ/mol